Computed bond lengths and angles of CC/N=C(\CCCO)OC (gas phase, atoms numbered as in the SMILES, hydrogens last):

| bond | length (Å) |
| --- | --- |
| C1-C2 | 1.520 |
| C2-N3 | 1.454 |
| N3=C4 | 1.264 |
| C4-C5 | 1.504 |
| C5-C6 | 1.533 |
| C6-C7 | 1.522 |
| C7-O8 | 1.416 |
| C4-O9 | 1.362 |
| O9-C10 | 1.427 |

| angle | value (degrees) |
| --- | --- |
| C1-C2-N3 | 110.2 |
| C2-N3-C4 | 119.0 |
| N3-C4-C5 | 130.1 |
| N3-C4-O9 | 119.9 |
| C5-C4-O9 | 110.0 |
| C4-C5-C6 | 112.6 |
| C5-C6-C7 | 113.4 |
| C6-C7-O8 | 112.7 |
| C4-O9-C10 | 115.6 |